Bond strengths, computed (isolated molecules, 298.15 K, some bonds left out, machine-learned potential, ±1.9 kJ/mol)

**CC(C)NC(=S)NBr**

bond,radicals formed,bond dissociation enthalpy (kJ/mol)
C-C,[CH3] + C[CH]NC(=S)NBr,351
C-N,C[CH]C + [NH]C(=S)NBr,356
C-N,CC(C)N[C]=S + [NH]Br,335
Br-N,CC(C)NC([NH])=S + [Br],182
C-H,[CH2]C(C)NC(=S)NBr + [H],427
C-H,C[C](C)NC(=S)NBr + [H],403
N-H,CC(C)[N]C(=S)NBr + [H],419
N-H,CC(C)NC(=S)[N]Br + [H],378

**CC1CC(N)OC1=O**

bond,radicals formed,bond dissociation enthalpy (kJ/mol)
C-C,[CH3] + NC1C[CH]C(=O)O1,358
C-N,CC1C[CH]OC1=O + [NH2],384
C-H,[CH2]C1CC(N)OC1=O + [H],428
C-H,C[C]1CC(N)OC1=O + [H],381
C-H,CC1[CH]C(N)OC1=O + [H],419
C-H,CC1C[C](N)OC1=O + [H],403
N-H,CC1CC([NH])OC1=O + [H],435

**N=C(O)CCO**

bond,radicals formed,bond dissociation enthalpy (kJ/mol)
C-O,N=[C]CCO + [OH],443
C-C,N=[C]O + [CH2]CO,402
C-C,[CH2]C(=N)O + [CH2]O,338
C-O,[CH2]CC(=N)O + [OH],396
N-H,[N]=C(O)CCO + [H],415
O-H,N=C([O])CCO + [H],419
C-H,N=C(O)[CH]CO + [H],391
C-H,N=C(O)C[CH]O + [H],396
O-H,N=C(O)CC[O] + [H],445